Bonds broken and formed (computed, isolated molecules, 298.15 K, bond dissociation enthalpies in kcal/mol, ±0.5 kcal/mol):

CN(C)CCC(C)(C)C + OO -> O + CN(C)C(O)CC(C)(C)C; broken H-C in CN(C)CCC(C)(C)C 91.0, O-O in OO 50.1; formed H-O in O 118.6, C-O in CN(C)C(O)CC(C)(C)C 91.2; ΔH 141.1 - 209.8 = -68.7 kcal/mol

CC(=O)CC(C)CC=O + CCl -> CC(=O)CC(C)C + O=CCCl; broken C-C in CC(=O)CC(C)CC=O 81.6, C-Cl in CCl 83.6; formed C-C in CC(=O)CC(C)C 88.6, C-Cl in O=CCCl 74.6; ΔH 165.2 - 163.2 = 2.0 kcal/mol

N#CCC(=O)C=CCc1ccccc1 + O -> OCc1ccccc1 + C=CC(=O)CC#N; broken C-C in N#CCC(=O)C=CCc1ccccc1 90.5, O-H in O 118.6; formed C-O in OCc1ccccc1 81.3, C-H in C=CC(=O)CC#N 110.8; ΔH 209.1 - 192.1 = 17.0 kcal/mol